## Geometry, calculated (gas phase, Å, at the energy minimum)

26
C12H14
H -1.70 0.47 -3.73
C 1.40 1.06 -0.33
C 1.40 0.42 1.00
H -0.64 -0.81 3.42
H -3.84 -0.68 -1.81
H 3.63 -0.59 3.36
H -0.26 -1.05 -0.63
C -0.37 -0.37 -1.47
H 0.75 1.34 -2.28
C 0.63 0.74 -1.38
C 1.50 -0.79 3.53
C 2.68 -0.42 2.89
H -2.53 -1.63 -2.64
H -3.00 1.42 -2.90
H 3.54 0.48 1.15
C -2.84 -0.69 -2.21
H -0.17 -0.94 -2.37
H -2.11 0.73 -0.69
H 1.53 -1.26 4.51
H 2.12 1.86 -0.45
H -0.73 0.27 1.21
C 0.23 0.06 1.67
C -2.34 0.57 -2.87
C 2.63 0.19 1.64
C -1.79 0.15 -1.54
C 0.28 -0.54 2.92

Structure: C(=C/c1ccccc1)/CC1CC1

23
C11H10OS
C 1.54 -0.97 -3.82
C 0.33 -0.45 3.71
C 1.35 -1.18 -2.42
H 0.82 1.47 2.71
H 2.15 -1.54 -4.49
O 0.14 0.59 -3.03
C -0.90 1.07 -0.42
S -1.82 -0.95 2.43
H -2.55 1.38 0.89
C -0.98 0.50 2.04
C -1.46 1.40 0.94
H 1.79 -1.95 -1.80
C -0.66 -1.38 3.62
C -0.04 0.08 -0.68
C 0.79 0.11 -4.13
H 0.30 -0.57 0.12
H 0.61 0.65 -5.05
C 0.50 -0.21 -1.99
H -1.19 2.43 1.19
H -1.24 1.71 -1.23
C 0.14 0.63 2.81
H 1.15 -0.53 4.40
H -0.78 -2.29 4.19

Structure: C(=C\c1ccco1)/Cc1cccs1